## Conformers, calculated (gas phase, atoms numbered as in the SMILES, hydrogens last, machine-learned potential, ±0.1 kcal/mol)

### CN(C)CNS(=O)(=O)CCc1ccccc1

| conformer | shape | relative energy (kcal/mol) |
| --- | --- | --- |
| 1 | C1-N2-C4-N5 164°; N2-C4-N5-S6 -82°; C4-N5-S6-O7 -45°; N5-S6-C9-C10 64°; S6-C9-C10-C11 -176° | 0.00 |
| 2 | C1-N2-C4-N5 70°; N2-C4-N5-S6 80°; C4-N5-S6-O7 22°; N5-S6-C9-C10 177°; S6-C9-C10-C11 179° | 0.19 |
| 3 | C1-N2-C4-N5 -64°; N2-C4-N5-S6 124°; C4-N5-S6-O7 140°; N5-S6-C9-C10 -178°; S6-C9-C10-C11 -179° | 1.09 |
| 4 | C1-N2-C4-N5 -71°; N2-C4-N5-S6 173°; C4-N5-S6-O7 5°; N5-S6-C9-C10 62°; S6-C9-C10-C11 178° | 1.75 |
| 5 | C1-N2-C4-N5 -162°; N2-C4-N5-S6 174°; C4-N5-S6-O7 -121°; N5-S6-C9-C10 -85°; S6-C9-C10-C11 71° | 2.26 |

### CC(C)(C)[C@H](CN)CCO

| conformer | shape | relative energy (kcal/mol) |
| --- | --- | --- |
| 1 | C1-C2-C5-C6 175°; C2-C5-C6-N7 146°; C5-C6-N7-H23 169°; C2-C5-C8-C9 173°; C5-C8-C9-O10 55°; hydrogen bond O10-H···N7 1.98 Å | 0.00 |
| 2 | C1-C2-C5-C6 178°; C2-C5-C6-N7 -85°; C5-C6-N7-H23 62°; C2-C5-C8-C9 -179°; C5-C8-C9-O10 -85°; hydrogen bond O10-H···N7 1.87 Å | 1.89 |
| 3 | C1-C2-C5-C6 -67°; C2-C5-C6-N7 136°; C5-C6-N7-H23 50°; C2-C5-C8-C9 176°; C5-C8-C9-O10 57°; hydrogen bond N7-H···O10 2.19 Å | 3.82 |
| 4 | C1-C2-C5-C6 54°; C2-C5-C6-N7 136°; C5-C6-N7-H23 47°; C2-C5-C8-C9 177°; C5-C8-C9-O10 59°; hydrogen bond N7-H···O10 2.23 Å | 4.15 |
| 5 | C1-C2-C5-C6 -51°; C2-C5-C6-N7 176°; C5-C6-N7-H23 72°; C2-C5-C8-C9 -132°; C5-C8-C9-O10 -177° | 4.32 |

### OCC[C@H]1N[C@@H]1Oc1ccccc1

| conformer | shape | relative energy (kcal/mol) |
| --- | --- | --- |
| 1 | H14-O1-C2-C3 40°; O1-C2-C3-C4 -71°; C2-C3-C4-N5 62°; N5-C6-O7-C8 83°; C6-O7-C8-C9 -10°; hydrogen bond O1-H···N5 2.05 Å | 0.00 |
| 2 | H14-O1-C2-C3 41°; O1-C2-C3-C4 -71°; C2-C3-C4-N5 60°; N5-C6-O7-C8 -159°; C6-O7-C8-C9 -175°; hydrogen bond O1-H···N5 2.04 Å | 0.75 |
| 3 | H14-O1-C2-C3 -180°; O1-C2-C3-C4 -73°; C2-C3-C4-N5 -53°; N5-C6-O7-C8 -161°; C6-O7-C8-C9 4° | 1.73 |
| 4 | H14-O1-C2-C3 -175°; O1-C2-C3-C4 64°; C2-C3-C4-N5 76°; N5-C6-O7-C8 -156°; C6-O7-C8-C9 -174° | 2.06 |

### CSc1nc(C(N)=O)co1

| conformer | shape | relative energy (kcal/mol) |
| --- | --- | --- |
| 1 | C1-S2-C3-N4 1°; N4-C5-C6-N7 1°; C5-C6-N7-H14 -2° | 0.00 |
| 2 | C1-S2-C3-N4 -180°; N4-C5-C6-N7 0°; C5-C6-N7-H14 0° | 1.39 |
| 3 | C1-S2-C3-N4 -2°; N4-C5-C6-N7 -159°; C5-C6-N7-H14 27° | 5.93 |

16
CSc1nc(C(N)=O)co1 conformer 1, 0.00 kcal/mol
C -0.81 -2.55 -1.45
S -1.92 -1.17 -1.78
C -1.12 0.02 -0.80
N -0.05 -0.10 -0.08
C 0.11 1.17 0.48
C 1.22 1.52 1.39
N 2.07 0.50 1.62
O 1.33 2.63 1.88
C -0.89 1.98 0.06
O -1.70 1.24 -0.77
H -1.21 -3.38 -2.02
H -0.81 -2.78 -0.39
H 0.19 -2.31 -1.79
H 1.91 -0.40 1.20
H 2.84 0.64 2.24
H -1.15 3.00 0.23

16
CSc1nc(C(N)=O)co1 conformer 2, 1.39 kcal/mol
C 1.29 -2.65 1.85
S 0.86 -0.96 2.30
C 0.30 -0.37 0.76
N -0.13 0.82 0.53
C -0.46 0.79 -0.83
C -1.00 1.97 -1.55
N -1.15 3.06 -0.77
O -1.28 1.92 -2.74
C -0.19 -0.43 -1.33
O 0.30 -1.20 -0.31
H 1.66 -3.11 2.76
H 2.08 -2.66 1.10
H 0.42 -3.19 1.49
H -0.90 3.01 0.20
H -1.52 3.90 -1.17
H -0.29 -0.88 -2.30

16
CSc1nc(C(N)=O)co1 conformer 3, 5.93 kcal/mol
C 2.03 -2.63 -0.33
S 0.83 -2.69 1.01
C 0.05 -1.18 0.68
N 0.32 -0.31 -0.23
C -0.61 0.70 -0.02
C -0.69 1.90 -0.90
N -1.30 2.98 -0.32
O -0.30 1.89 -2.04
C -1.39 0.37 1.03
O -0.98 -0.85 1.50
H 2.60 -3.56 -0.25
H 2.69 -1.78 -0.21
H 1.52 -2.58 -1.28
H -1.27 3.08 0.68
H -1.28 3.83 -0.86
H -2.24 0.81 1.52